Computed bond dissociation enthalpies (gas phase, 298.15 K, from a machine-learned potential, ±0.5 kcal/mol)

C=CC(C=C)OC(C)=O:

| bond | radicals formed | bond dissociation enthalpy (kcal/mol) |
| --- | --- | --- |
| C-O | C=C[CH]C=C + CC([O])=O | 63.9 |
| C-H | C=C[C](C=C)OC(C)=O + hydrogen atom, [H] | 78.0 |
| C-C | vinyl radical, [CH]=C + C=C[CH]OC(C)=O | 83.9 |
| C-C | C=CC(C=C)O[C]=O + methyl radical, [CH3] | 93.6 |
| C-H | [CH2]C(=O)OC(C=C)C=C + hydrogen atom, [H] | 98.7 |
| C-O | C=CC([O])C=C + acetyl radical, C[C]=O | 100.6 |
| C-H | C=[C]C(C=C)OC(C)=O + hydrogen atom, [H] | 109.6 |
| C-H | [CH]=CC(C=C)OC(C)=O + hydrogen atom, [H] | 111.7 |

C=CC(CC)OC(C)=O:

| bond | radicals formed | bond dissociation enthalpy (kcal/mol) |
| --- | --- | --- |
| C-C | C=C[CH]OC(C)=O + ethyl radical, [CH2]C | 74.1 |
| C-O | C=C[CH]CC + CC([O])=O | 75.8 |
| C-H | C=C[C](CC)OC(C)=O + hydrogen atom, [H] | 85.2 |
| C-C | [CH2]C(C=C)OC(C)=O + methyl radical, [CH3] | 91.2 |
| C-C | C=CC(CC)O[C]=O + methyl radical, [CH3] | 93.3 |
| C-H | [CH2]C(=O)OC(C=C)CC + hydrogen atom, [H] | 98.5 |
| C-C | vinyl radical, [CH]=C + CC[CH]OC(C)=O | 99.4 |
| C-H | C=CC([CH]C)OC(C)=O + hydrogen atom, [H] | 100.2 |
| C-O | C=CC([O])CC + acetyl radical, C[C]=O | 100.5 |
| C-H | [CH2]CC(C=C)OC(C)=O + hydrogen atom, [H] | 102.2 |
| C-H | C=[C]C(CC)OC(C)=O + hydrogen atom, [H] | 109.5 |
| C-H | [CH]=CC(CC)OC(C)=O + hydrogen atom, [H] | 111.7 |

C=CC(CN)OC(C)=O:

| bond | radicals formed | bond dissociation enthalpy (kcal/mol) |
| --- | --- | --- |
| C-C | C=C[CH]OC(C)=O + [CH2]N | 67.6 |
| C-O | C=C[CH]CN + CC([O])=O | 76.3 |
| C-H | C=C[C](CN)OC(C)=O + hydrogen atom, [H] | 85.6 |
| C-N | [CH2]C(C=C)OC(C)=O + amino radical, [NH2] | 87.3 |
| C-H | C=CC([CH]N)OC(C)=O + hydrogen atom, [H] | 90.2 |
| C-C | C=CC(CN)O[C]=O + methyl radical, [CH3] | 93.2 |
| C-H | [CH2]C(=O)OC(C=C)CN + hydrogen atom, [H] | 98.4 |
| C-O | C=CC([O])CN + acetyl radical, C[C]=O | 99.1 |
| C-C | vinyl radical, [CH]=C + CC(=O)O[CH]CN | 100.5 |
| N-H | C=CC(C[NH])OC(C)=O + hydrogen atom, [H] | 101.0 |
| C-H | C=[C]C(CN)OC(C)=O + hydrogen atom, [H] | 109.4 |
| C-H | [CH]=CC(CN)OC(C)=O + hydrogen atom, [H] | 111.4 |

C=CC(F)OC(=O)CF:

| bond | radicals formed | bond dissociation enthalpy (kcal/mol) |
| --- | --- | --- |
| C-O | C=C[CH]F + [O]C(=O)CF | 80.4 |
| C-H | C=C[C](F)OC(=O)CF + hydrogen atom, [H] | 90.4 |
| C-C | C=CC(F)O[C]=O + [CH2]F | 90.8 |
| C-H | C=CC(F)OC(=O)[CH]F + hydrogen atom, [H] | 93.7 |
| C-O | C=CC([O])F + O=[C]CF | 95.4 |
| C-F | C=C[CH]OC(=O)CF + fluorine atom, [F] | 101.3 |
| C-F | [CH2]C(=O)OC(F)C=C + fluorine atom, [F] | 103.9 |
| C-C | vinyl radical, [CH]=C + O=C(CF)O[CH]F | 104.5 |
| C-H | C=[C]C(F)OC(=O)CF + hydrogen atom, [H] | 111.9 |
| C-H | [CH]=CC(F)OC(=O)CF + hydrogen atom, [H] | 112.0 |

C=CC(F)OC(C)=O:

| bond | radicals formed | bond dissociation enthalpy (kcal/mol) |
| --- | --- | --- |
| C-O | C=C[CH]F + CC([O])=O | 78.5 |
| C-H | C=C[C](F)OC(C)=O + hydrogen atom, [H] | 89.8 |
| C-C | C=CC(F)O[C]=O + methyl radical, [CH3] | 94.8 |
| C-O | C=CC([O])F + acetyl radical, C[C]=O | 96.3 |
| C-H | [CH2]C(=O)OC(F)C=C + hydrogen atom, [H] | 98.6 |
| C-F | C=C[CH]OC(C)=O + fluorine atom, [F] | 101.3 |
| C-C | vinyl radical, [CH]=C + CC(=O)O[CH]F | 103.9 |
| C-H | C=[C]C(F)OC(C)=O + hydrogen atom, [H] | 111.7 |
| C-H | [CH]=CC(F)OC(C)=O + hydrogen atom, [H] | 111.9 |

C=CC(OC(C)=O)SC:

| bond | radicals formed | bond dissociation enthalpy (kcal/mol) |
| --- | --- | --- |
| C-S | C=C[CH]OC(C)=O + C[S] | 56.7 |
| C-O | C=C[CH]SC + CC([O])=O | 69.8 |
| C-S | C=CC([S])OC(C)=O + methyl radical, [CH3] | 73.6 |
| C-H | C=C[C](OC(C)=O)SC + hydrogen atom, [H] | 83.4 |
| C-C | C=CC(O[C]=O)SC + methyl radical, [CH3] | 93.8 |
| C-O | C=CC([O])SC + acetyl radical, C[C]=O | 94.4 |
| C-H | [CH2]SC(C=C)OC(C)=O + hydrogen atom, [H] | 94.6 |
| C-C | vinyl radical, [CH]=C + CS[CH]OC(C)=O | 95.5 |
| C-H | [CH2]C(=O)OC(C=C)SC + hydrogen atom, [H] | 98.0 |
| C-H | C=[C]C(OC(C)=O)SC + hydrogen atom, [H] | 109.8 |
| C-H | [CH]=CC(OC(C)=O)SC + hydrogen atom, [H] | 112.1 |